# Reaction enthalpies from bond strengths, computed (isolated molecules, 298.15 K, bond dissociation enthalpies in kcal/mol, ±0.6 kcal/mol)

C#CC(CS(C)(=O)=O)OC(C)=O + ClCl → CS(=O)(=O)CCl + C#CC(Cl)OC(C)=O: ΔH -12.8 kcal/mol
  broken: C-C in C#CC(CS(C)(=O)=O)OC(C)=O 80.6, Cl-Cl in ClCl 57.8
  formed: C-Cl in CS(=O)(=O)CCl 82.4, C-Cl in C#CC(Cl)OC(C)=O 68.8

O=CCCCc1ccc([N+](=O)[O-])cc1 + Br → O=CBr + CCCc1ccc([N+](=O)[O-])cc1: ΔH 2.0 kcal/mol
  broken: C-C in O=CCCCc1ccc([N+](=O)[O-])cc1 84.2, Br-H in Br 87.2
  formed: C-Br in O=CBr 67.7, C-H in CCCc1ccc([N+](=O)[O-])cc1 101.7

OCc1cccc2ccc(Cl)cc12 + Cl → OCc1cccc2ccc(Cl)c(Cl)c12 + [H][H]: ΔH 23.1 kcal/mol
  broken: C-H in OCc1cccc2ccc(Cl)cc12 114.4, Cl-H in Cl 103.0
  formed: C-Cl in OCc1cccc2ccc(Cl)c(Cl)c12 90.2, H-H in [H][H] 104.1